Calculated reaction enthalpies from bond strengths (isolated molecules, 298.15 K, bond dissociation enthalpies in kJ/mol, ±3 kJ/mol):

CC(=O)Oc1cccc(CCC=O)c1 + CCl → CCc1cccc(OC(C)=O)c1 + O=CCCl; broken C-C in CC(=O)Oc1cccc(CCC=O)c1 298.4, C-Cl in CCl 349.7; formed C-C in CCc1cccc(OC(C)=O)c1 325.5, C-Cl in O=CCCl 312.3; ΔH 648.1 - 637.8 = 10.3 kJ/mol

CC(=O)c1cccc(CCBr)c1 + N → CN + O=Cc1cccc(CCBr)c1; broken C-C in CC(=O)c1cccc(CCBr)c1 356.4, N-H in N 448.6; formed C-N in CN 352.4, C-H in O=Cc1cccc(CCBr)c1 381.1; ΔH 805.0 - 733.5 = 71.5 kJ/mol

CC(=O)c1cccc(CCC=O)c1 + CCl → CCc1cccc(C(C)=O)c1 + O=CCCl; broken C-C in CC(=O)c1cccc(CCC=O)c1 298.9, C-Cl in CCl 349.7; formed C-C in CCc1cccc(C(C)=O)c1 325.7, C-Cl in O=CCCl 312.3; ΔH 648.6 - 638.0 = 10.6 kJ/mol

CC(=O)c1cccc(CCCN)c1 + CCl → CCCN + CC(=O)c1cccc(CCl)c1; broken C-C in CC(=O)c1cccc(CCCN)c1 329.4, C-Cl in CCl 349.7; formed C-C in CCCN 375.2, C-Cl in CC(=O)c1cccc(CCl)c1 299.1; ΔH 679.1 - 674.3 = 4.8 kJ/mol

CC(=O)c1cccc(CCCO)c1 + C → CCO + CCc1cccc(C(C)=O)c1; broken C-C in CC(=O)c1cccc(CCCO)c1 366.4, C-H in C 438.0; formed C-C in CCO 363.9, C-H in CCc1cccc(C(C)=O)c1 425.6; ΔH 804.4 - 789.5 = 14.9 kJ/mol

CC(=O)c1cccc(CCN(C)C)c1 + OO → CN(C)CCc1cccc(O)c1 + CC(=O)O; broken C-C in CC(=O)c1cccc(CCN(C)C)c1 409.4, O-O in OO 209.5; formed C-O in CN(C)CCc1cccc(O)c1 465.8, C-O in CC(=O)O 457.5; ΔH 618.9 - 923.3 = -304.4 kJ/mol

CC(=O)c1cccc(CCN)c1 + Cl → CC(=O)c1cc(CCN)ccc1Cl + [H][H]; broken C-H in CC(=O)c1cccc(CCN)c1 468.9, Cl-H in Cl 431.1; formed C-Cl in CC(=O)c1cc(CCN)ccc1Cl 385.3, H-H in [H][H] 435.4; ΔH 900.0 - 820.7 = 79.3 kJ/mol